Calculated positions (Å), relaxed positions (Å), forces (eV/Å, ±0.009) and work on the way back, half of force times distance (eV), distorted molecules. Atoms in the order of the SMILES, hydrogens last

# OCC/C=C(\B(O)O)C1CC1

{"atoms": ["O", "C", "C", "C", "C", "B", "O", "O", "C", "C", "C", "H", "H", "H", "H", "H", "H", "H", "H", "H", "H", "H", "H", "H"],
 "positions": [[2.35, 1.85, -2.675], [1.751, 1.733, -1.513], [0.446, 0.94, -1.519], [-0.288, 0.742, -0.378], [-0.257, -0.405, 0.305], [0.632, -1.682, 0.034], [1.491, -1.715, -0.773], [0.206, -3.04, 0.736], [-1.07, -0.242, 1.558], [-2.442, -0.973, 1.621], [-2.085, 0.337, 2.07], [3.287, 2.18, -2.564], [1.736, 2.434, -0.897], [2.553, 0.976, -1.031], [-0.19, 1.516, -2.402], [0.946, 0.053, -2.248], [-0.901, 1.721, -0.055], [1.921, -2.666, -0.873], [-0.442, -2.768, 1.531], [-0.345, -0.599, 2.581], [-2.558, -1.644, 2.541], [-2.661, -1.288, 0.699], [-2.656, 1.048, 0.788], [-2.339, 0.88, 2.814]],
 "relaxed_positions": [[2.403, 1.899, -2.821], [1.86, 1.628, -1.535], [0.534, 0.918, -1.735], [-0.18, 0.757, -0.426], [-0.168, -0.319, 0.379], [0.603, -1.654, 0.085], [1.613, -1.717, -0.829], [0.297, -2.798, 0.768], [-0.943, -0.305, 1.661], [-2.268, -1.036, 1.744], [-2.216, 0.466, 1.818], [3.282, 2.261, -2.707], [1.707, 2.559, -0.978], [2.524, 0.984, -0.956], [-0.074, 1.523, -2.409], [0.723, -0.039, -2.211], [-0.74, 1.629, -0.097], [1.97, -2.605, -0.887], [-0.438, -2.661, 1.371], [-0.338, -0.382, 2.557], [-2.508, -1.582, 2.645], [-2.649, -1.465, 0.827], [-2.583, 1.01, 0.962], [-2.414, 0.93, 2.772]],
 "forces": [[2.271, 2.285, -4.836], [1.868, -9.412, 1.408], [2.922, 0.79, -10.31], [-1.679, 1.263, 2.25], [-0.962, 2.043, 1.847], [-10.461, -2.549, 9.159], [10.075, -3.668, -8.001], [-0.899, 4.332, 1.21], [9.81, -8.085, 1.824], [1.604, -2.352, 6.199], [-7.764, 5.511, -8.195], [-1.966, -0.635, -0.138], [-0.282, 7.1, 4.673], [-1.946, 1.027, 0.692], [1.053, -1.123, 2.109], [-2.243, 1.324, 2.381], [1.197, -2.538, -0.301], [-1.289, 2.943, 0.271], [2.11, -0.896, -2.809], [-1.526, 0.562, -2.772], [0.084, 0.261, -1.906], [-1.737, -0.716, -3.026], [1.074, -0.682, 3.215], [-1.314, 3.214, 5.057]],
 "work": [[0.469], [0.58], [1.233], [-0.135], [0.113], [0.35], [0.842], [0.503], [0.972], [0.595], [1.897], [-0.011], [0.259], [0.058], [0.05], [0.233], [0.219], [0.056], [0.181], [0.089], [-0.089], [-0.141], [0.332], [0.023]]}

Sum of the work: 8.679 eV. Energy above the relaxed shape: 9.672 eV

# O=C(C[SiH3])OCc1ccc(Cl)cc1

{"atoms": ["O", "C", "C", "Si", "O", "C", "C", "C", "C", "C", "Cl", "C", "C", "H", "H", "H", "H", "H", "H", "H", "H", "H", "H", "H"],
 "positions": [[-0.917, -1.564, 1.692], [0.263, -1.255, 1.729], [0.956, -0.663, 2.881], [0.956, 1.238, 2.783], [1.077, -1.425, 0.638], [0.459, -1.847, -0.561], [-0.174, -0.704, -1.265], [0.636, 0.207, -1.95], [0.105, 1.332, -2.602], [-1.252, 1.534, -2.536], [-1.96, 2.887, -3.329], [-2.041, 0.659, -1.803], [-1.544, -0.461, -1.175], [1.98, -0.977, 2.91], [0.441, -0.975, 3.786], [1.622, 1.777, 3.943], [1.648, 1.643, 1.535], [-0.425, 1.747, 2.67], [-0.298, -2.585, -0.355], [1.268, -2.312, -1.143], [1.701, -0.016, -2.076], [0.716, 1.966, -3.223], [-3.153, 0.883, -1.751], [-2.184, -1.081, -0.642]],
 "relaxed_positions": [[-0.918, -1.562, 1.689], [0.251, -1.272, 1.716], [0.962, -0.653, 2.874], [0.959, 1.229, 2.732], [1.084, -1.428, 0.665], [0.453, -1.853, -0.561], [-0.162, -0.685, -1.275], [0.646, 0.187, -2.003], [0.106, 1.297, -2.637], [-1.261, 1.527, -2.54], [-1.945, 2.91, -3.326], [-2.087, 0.671, -1.825], [-1.529, -0.433, -1.19], [1.996, -0.99, 2.906], [0.449, -0.938, 3.79], [1.653, 1.783, 3.91], [1.665, 1.636, 1.506], [-0.429, 1.722, 2.695], [-0.29, -2.614, -0.336], [1.263, -2.285, -1.141], [1.709, -0.001, -2.073], [0.727, 1.976, -3.202], [-3.146, 0.873, -1.762], [-2.156, -1.095, -0.61]],
 "forces": [[1.032, 0.39, 0.193], [-1.263, -0.897, -1.377], [-0.213, 0.619, 0.275], [-0.387, -0.318, -0.967], [0.319, 0.474, 1.455], [0.056, -0.58, -0.549], [0.307, 0.641, -0.129], [0.197, 0.016, -0.619], [0.553, -0.772, 0.027], [-0.062, -0.135, 0.4], [-0.121, 0.108, -0.078], [-2.759, 0.768, -0.161], [1.465, 1.093, -0.95], [0.582, -0.208, 0.026], [0.003, 0.008, 0.034], [0.279, 0.206, 0.51], [0.056, -0.05, 0.21], [0.024, -0.071, 0.17], [-0.176, -0.419, 0.212], [-0.308, 0.267, 0.148], [-0.396, 0.162, 0.223], [0.153, 0.111, 0.119], [1.561, -0.348, -0.055], [-0.901, -1.067, 0.883]],
 "work": [[0.0], [0.024], [0.001], [0.026], [0.02], [0.002], [0.009], [0.017], [0.013], [0.0], [0.0], [0.07], [0.033], [0.006], [0.0], [-0.003], [-0.002], [0.003], [0.007], [0.005], [0.0], [0.003], [0.008], [0.009]]}

Sum of the work: 0.249 eV. Energy above the relaxed shape: 0.251 eV

# Nc1ccc(C[C@](N)(O)C(=O)O)cc1

{"atoms": ["N", "C", "C", "C", "C", "C", "C", "N", "O", "C", "O", "O", "C", "C", "H", "H", "H", "H", "H", "H", "H", "H", "H", "H", "H", "H"],
 "positions": [[0.343, -3.649, -2.424], [-0.005, -2.406, -1.75], [-0.674, -2.474, -0.561], [-0.947, -1.246, 0.146], [-0.523, -0.015, -0.417], [-0.826, 1.262, 0.353], [0.205, 1.451, 1.513], [1.552, 1.377, 1.078], [-0.069, 0.547, 2.526], [-0.068, 2.849, 2.034], [-0.877, 3.095, 2.927], [0.596, 3.829, 1.543], [0.138, -0.006, -1.642], [0.398, -1.201, -2.3], [0.451, -3.554, -3.443], [-0.283, -4.364, -2.167], [-1.055, -3.432, -0.118], [-1.471, -1.278, 1.081], [-0.731, 2.092, -0.364], [-1.805, 1.3, 0.77], [1.605, 0.593, 0.391], [2.152, 1.22, 1.877], [-0.667, 0.983, 3.189], [1.307, 3.365, 0.967], [0.463, 0.939, -2.041], [0.958, -1.174, -3.231]],
 "relaxed_positions": [[0.314, -3.627, -2.418], [-0.005, -2.433, -1.771], [-0.684, -2.444, -0.549], [-0.95, -1.261, 0.124], [-0.55, -0.029, -0.397], [-0.799, 1.253, 0.345], [0.167, 1.456, 1.53], [1.53, 1.381, 1.068], [-0.088, 0.528, 2.558], [-0.089, 2.865, 2.084], [-0.91, 3.069, 2.94], [0.632, 3.827, 1.514], [0.128, -0.026, -1.616], [0.4, -1.206, -2.297], [0.438, -3.539, -3.413], [-0.297, -4.395, -2.192], [-1.002, -3.389, -0.125], [-1.469, -1.293, 1.072], [-0.701, 2.098, -0.339], [-1.808, 1.277, 0.757], [1.635, 0.604, 0.427], [2.142, 1.213, 1.858], [-0.691, 0.97, 3.17], [1.284, 3.361, 0.96], [0.444, 0.916, -2.047], [0.929, -1.176, -3.241]],
 "forces": [[0.521, 2.262, -0.204], [0.819, -2.202, -1.802], [-1.416, 1.187, 2.476], [0.906, -0.993, -1.904], [-1.189, -0.531, 1.28], [1.941, -0.088, -1.277], [-1.487, 0.758, -0.015], [0.1, -0.716, -1.428], [-0.668, -0.29, 1.462], [-2.08, 0.316, 3.009], [0.377, -1.206, -0.896], [2.989, 0.092, -2.669], [-0.071, -0.363, 0.402], [0.395, 0.703, -0.207], [-0.267, -0.109, 0.95], [-0.652, -0.91, 0.01], [0.598, 0.962, -0.627], [-0.094, 0.088, 0.206], [-0.033, -0.046, 0.327], [-0.675, -0.163, 0.38], [0.427, 0.79, 0.914], [0.077, -0.263, -0.139], [0.73, -0.291, -0.965], [-1.141, 1.027, 0.868], [0.064, 0.146, -0.267], [-0.173, -0.157, 0.115]],
 "work": [[0.017], [0.049], [0.04], [0.027], [0.033], [0.032], [0.03], [0.005], [0.032], [0.1], [0.004], [0.092], [0.009], [-0.002], [0.015], [0.019], [0.039], [-0.002], [0.003], [0.0], [0.027], [0.002], [0.002], [0.008], [-0.001], [0.002]]}

Sum of the work: 0.581 eV. Energy above the relaxed shape: 0.587 eV

# Cc1ccc(/C=N\CBr)cc1

{"atoms": ["C", "C", "C", "C", "C", "C", "N", "C", "Br", "C", "C", "H", "H", "H", "H", "H", "H", "H", "H", "H", "H"],
 "positions": [[-1.265, 0.745, -2.988], [-0.633, 0.663, -1.585], [0.058, 1.621, -1.347], [0.641, 1.664, -0.017], [0.238, 0.442, 0.835], [0.784, 0.51, 2.312], [1.443, -0.588, 2.854], [1.322, -1.803, 2.589], [-0.304, -2.808, 3.356], [-0.602, -0.515, 0.37], [-1.183, -0.559, -0.611], [-2.023, 1.579, -3.224], [-0.77, 0.742, -3.72], [-1.694, -0.377, -3.476], [0.477, 2.109, -1.952], [1.374, 2.161, 0.381], [1.001, 1.577, 2.523], [2.027, -2.471, 2.862], [1.115, -1.881, 1.593], [-0.887, -1.269, 1.057], [-1.837, -1.327, -1.263]],
 "relaxed_positions": [[-1.321, 0.659, -3.115], [-0.734, 0.567, -1.736], [0.179, 1.523, -1.287], [0.698, 1.459, -0.004], [0.346, 0.419, 0.863], [0.953, 0.431, 2.211], [1.352, -0.524, 2.962], [1.294, -1.876, 2.489], [-0.237, -2.799, 3.282], [-0.58, -0.53, 0.423], [-1.109, -0.449, -0.859], [-2.109, 1.412, -3.149], [-0.564, 0.942, -3.843], [-1.755, -0.291, -3.422], [0.479, 2.325, -1.949], [1.394, 2.217, 0.334], [1.115, 1.427, 2.617], [2.153, -2.419, 2.863], [1.19, -1.993, 1.413], [-0.916, -1.312, 1.089], [-1.829, -1.19, -1.182]],
 "forces": [[-9.25, -3.324, 7.22], [-10.682, -10.542, -4.447], [3.54, 1.02, 13.366], [-5.63, -7.842, 0.678], [3.289, 6.622, 1.529], [2.29, -4.235, -3.036], [-1.047, 12.745, 3.824], [-3.383, -5.046, -2.484], [0.211, 0.451, 0.031], [6.534, -2.567, 16.944], [-8.022, 2.543, -22.661], [0.707, -1.459, 1.086], [8.863, 1.138, -9.745], [-0.019, 2.663, 2.22], [5.022, 7.625, -8.976], [3.732, 3.486, 1.677], [0.262, -1.143, 0.929], [2.545, -1.63, 1.355], [-0.626, -1.405, -3.121], [0.234, -0.915, 1.292], [1.429, 1.813, 2.319]],
 "work": [[-0.057], [1.381], [0.565], [0.648], [0.123], [0.514], [0.662], [0.356], [0.008], [0.54], [2.653], [0.132], [1.626], [0.175], [0.815], [0.096], [0.144], [0.119], [0.336], [0.037], [0.224]]}

Sum of the work: 11.097 eV. Energy above the relaxed shape: 11.020 eV

# O=C(O)[C@H](C[N+](=O)[O-])C(F)F

{"atoms": ["O", "C", "O", "C", "C", "N", "O", "O", "C", "F", "F", "H", "H", "H", "H", "H"],
 "positions": [[-1.746, 1.695, 0.705], [-1.283, 0.648, 0.391], [-1.851, -0.551, 0.551], [0.228, 0.439, -0.059], [0.616, -0.861, -0.309], [-0.062, -1.565, -1.464], [0.015, -2.648, -1.571], [-0.616, -0.855, -2.346], [1.055, 1.259, 0.933], [1.03, 0.651, 2.087], [2.346, 1.309, 0.429], [-2.787, -0.309, 0.898], [0.204, 1.025, -1.091], [1.712, -0.836, -0.57], [0.486, -1.479, 0.535], [0.696, 2.186, 1.098]],
 "relaxed_positions": [[-1.786, 1.706, 0.639], [-1.266, 0.651, 0.396], [-1.869, -0.536, 0.549], [0.16, 0.529, -0.102], [0.642, -0.886, -0.335], [-0.073, -1.535, -1.482], [-0.014, -2.749, -1.531], [-0.629, -0.815, -2.296], [1.062, 1.244, 0.887], [1.109, 0.547, 2.053], [2.325, 1.292, 0.4], [-2.771, -0.361, 0.849], [0.203, 1.093, -1.034], [1.693, -0.896, -0.612], [0.488, -1.537, 0.517], [0.725, 2.255, 1.102]],
 "forces": [[-0.658, 0.738, -0.113], [2.79, -1.404, 0.227], [-2.954, 0.882, 0.772], [-3.842, 6.946, -1.932], [3.034, -3.343, -1.015], [-1.531, 12.273, -1.118], [1.353, -12.743, 0.061], [0.366, 0.711, 1.172], [1.121, -2.763, -2.948], [0.672, -1.26, 2.098], [-0.561, 0.062, 0.756], [1.961, -0.902, -0.764], [0.35, -0.937, 2.018], [-1.024, -0.443, 0.082], [-0.099, -1.073, 0.769], [-0.98, 3.253, -0.066]],
 "work": [[0.021], [0.022], [0.032], [0.485], [0.094], [0.203], [0.625], [0.041], [0.092], [0.056], [-0.006], [0.058], [0.025], [0.021], [0.024], [0.098]]}

Sum of the work: 1.893 eV. Energy above the relaxed shape: 1.762 eV